Conformers (calculated, gas phase, atoms numbered as in the SMILES, hydrogens last, ±0.4 kJ/mol):

Sc1ccc(-c2ccc(Cl)cc2)o1:

conformer: shape | relative energy (kJ/mol)
1: H14-S1-C2-C3 -109°; C4-C5-C6-C7 -5° | 0.0
2: H14-S1-C2-C3 -1°; C4-C5-C6-C7 -1° | 7.8

Sc1ccc(C2CCC2)o1:

1: H11-S1-C2-C3 109°; C4-C5-C6-C7 -122° | 0.0
2: H11-S1-C2-C3 -108°; C4-C5-C6-C7 -61° | 5.2
3: H11-S1-C2-C3 107°; C4-C5-C6-C7 12° | 5.3
4: H11-S1-C2-C3 0°; C4-C5-C6-C7 127° | 8.7
5: H11-S1-C2-C3 5°; C4-C5-C6-C7 -9° | 13.9